Reaction energies (calculated, gas phase, 298.15 K, from a machine-learned potential, ±0.03 eV)

reaction,type,heat of reaction (eV)
C#CCCOC(=O)OC + C = C#CCC + COC(=O)OC,exchange of groups with methane,0.208
C#CCCOC(=O)OCC#CC + [H][H] = C#CCCOC(=O)OCC=CC,hydrogenation of the C#C bond to C=C,-1.793
C#CCCOC(=O)OC[Si](C)(C)C + O = C#CCCO + C[Si](C)(C)COC(=O)O,hydrolysis of the C(=O)-O bond,0.127
C#CCCOC(=O)OCc1ccc(C)cc1 + ClCl = C#CCCOC(=O)OCc1ccc(C)c(Cl)c1 + Cl,chlorination of the aromatic ring,-1.290
C=C(C)COC(=O)OC + O = C=C(C)CO + COC(=O)O,hydrolysis of the C(=O)-O bond,0.157
C=C(C)COC(=O)OCNC(C)=O + C = C=C(C)COC(=O)OCNC=O + CC,exchange of groups with methane,0.434
C=C(C)COC(=O)OCS(C)(=O)=O + Br = CC(CBr)COC(=O)OCS(C)(=O)=O,addition of hydrogen bromide to the C=C bond,-0.687
C=C(C)COC(=O)OCc1ccc(Cl)cc1 + O[N+](=O)[O-] = C=C(C)COC(=O)OCc1ccc(Cl)c([N+](=O)[O-])c1 + O,nitration of the aromatic ring with nitric acid,-0.994